## Proton affinities of CS(=O)(=O)OCCCO, calculated (isolated molecules, 298.15 K, ±2 kJ/mol)

ion formed: atom | proton affinity (kJ/mol)
- CS(=O)(=O)OCCC[OH2+]: O | 860.3